Bond strengths, computed (isolated molecules, 298.15 K, machine-learned potential, ±2 kJ/mol)

C=COCC=CC#N:

bond: radicals formed | bond dissociation enthalpy (kJ/mol)
- C-C: [CH]=CCOC=C + [C]#N | 557
- C-H: [CH]=COCC=CC#N + [H] (hydrogen atom) | 475
- C-H: C=COC[C]=CC#N + [H] (hydrogen atom) | 469
- C-H: C=[C]OCC=CC#N + [H] (hydrogen atom) | 462
- C-H: C=COCC=[C]C#N + [H] (hydrogen atom) | 452
- C-C: [CH2]OC=C + [CH]=CC#N | 428
- C-O: [CH]=C (vinyl radical) + N#CC=CC[O] | 424
- C-H: C=CO[CH]C=CC#N + [H] (hydrogen atom) | 332
- C-O: C=C[O] + [CH2]C=CC#N | 201

C=COCC=CC(=C)C:

- C-C: [CH]=CCOC=C + C=[C]C | 478
- C-H: [CH]=COCC=CC(=C)C + [H] (hydrogen atom) | 473
- C-H: [CH]=C(C)C=CCOC=C + [H] (hydrogen atom) | 472
- C-H: C=COC[C]=CC(=C)C + [H] (hydrogen atom) | 462
- C-H: C=[C]OCC=CC(=C)C + [H] (hydrogen atom) | 459
- C-H: C=COCC=[C]C(=C)C + [H] (hydrogen atom) | 434
- C-O: [CH]=C (vinyl radical) + C=C(C)C=CC[O] | 423
- C-C: [CH2]OC=C + [CH]=CC(=C)C | 416
- C-C: C=[C]C=CCOC=C + [CH3] (methyl radical) | 389
- C-H: [CH2]C(=C)C=CCOC=C + [H] (hydrogen atom) | 380
- C-H: C=CO[CH]C=CC(=C)C + [H] (hydrogen atom) | 329
- C-O: C=C[O] + [CH2]C=CC(=C)C | 193

C=COCC=CC(=O)O:

- C-H: C=COCC=[C]C(=O)O + [H] (hydrogen atom) | 475
- C-H: [CH]=COCC=CC(=O)O + [H] (hydrogen atom) | 474
- C-H: C=COC[C]=CC(=O)O + [H] (hydrogen atom) | 466
- C-H: C=[C]OCC=CC(=O)O + [H] (hydrogen atom) | 461
- O-H: C=COCC=CC([O])=O + [H] (hydrogen atom) | 459
- C-O: C=COCC=C[C]=O + [OH] (hydroxyl radical) | 456
- C-C: [CH]=CCOC=C + O=[C]O | 443
- C-O: [CH]=C (vinyl radical) + [O]CC=CC(=O)O | 424
- C-C: [CH2]OC=C + [CH]=CC(=O)O | 423
- C-H: C=CO[CH]C=CC(=O)O + [H] (hydrogen atom) | 336
- C-O: C=C[O] + [CH2]C=CC(=O)O | 204